Calculated tautomeric equilibria (isolated molecules, 298.15 K, ±3 kJ/mol)

tautomer A: tautomer B, ΔH (A to B) (kJ/mol), ΔG (A to B) (kJ/mol), B at equilibrium (%)
CN(C)c1cc(CO)[nH]c(=NN)c1: CN(C)c1cc(CO)nc(NN)c1, -47, -46, >99
CN(C)c1cc(N=C(O)n2cccn2)cc2ccccc12: CN(C)c1cc(NC(=O)n2cccn2)cc2ccccc12, -68, -68, >99
CN(C)c1cc2cn[nH]c2c(S(N)(=O)=O)n1: CN(C)c1cc2c[nH]nc2c(S(N)(=O)=O)n1, 30, 32, <1
CN(C)c1cc2cnnc-2c(S(N)(=O)=O)[nH]1: CN(C)c1cc2c[nH]nc2c(S(N)(=O)=O)n1, -55, -57, >99
CN(C)c1ccc(C(O)=Nc2ccc(S)c(C#N)c2)cc1: CN(C)c1ccc(C(=O)Nc2ccc(S)c(C#N)c2)cc1, -43, -44, >99
CN(C)c1ccc(C(O)=NC2=CC(C#N)C(=S)C=C2)cc1: CN(C)c1ccc(C(=O)Nc2ccc(S)c(C#N)c2)cc1, -173, -173, >99
CN(C)c1ccc(C(=O)NC2=CC(C#N)C(=S)C=C2)cc1: CN(C)c1ccc(C(=O)Nc2ccc(S)c(C#N)c2)cc1, -134, -134, >99
CN(C)c1ccc2[nH]cnc(=N)c2c1: CN(C)c1ccc2ncnc(N)c2c1, -48, -46, >99
CN(C)c1ccc2nc[nH]c(=N)c2c1: CN(C)c1ccc2ncnc(N)c2c1, -31, -29, >99